Relaxed molecules, calculated positions (Å). Atoms in the order of the SMILES, hydrogens last

{"atoms": ["C", "C", "O", "C", "C", "O", "C", "N", "O", "O", "H", "H", "H", "H", "H", "H", "H"],
 "positions": [[-0.624, 0.016, -2.576], [-0.069, 0.611, -1.312], [-0.208, 1.78, -1.026], [0.674, -0.337, -0.393], [1.071, 0.338, 0.883], [1.463, -0.514, 1.978], [0.31, 0.237, 2.126], [-0.976, -0.511, 2.136], [-1.943, 0.144, 2.493], [-0.987, -1.675, 1.782], [-1.455, -0.643, -2.32], [0.127, -0.592, -3.08], [-0.977, 0.805, -3.232], [1.572, -0.685, -0.909], [0.07, -1.222, -0.2], [1.677, 1.229, 0.78], [0.273, 1.017, 2.872]]}

Bonds of each atom but hydrogen, with their lengths:
C1: C2 1.503, H11 1.091, H12 1.090, H13 1.085
C2: C1 1.503, O3 1.211, C4 1.515
O3: C2 1.211
C4: C2 1.515, C5 1.497, H14 1.093, H15 1.089
C5: C4 1.497, O6 1.442, C7 1.461, H16 1.082
O6: C5 1.442, C7 1.384
C7: C5 1.461, O6 1.384, N8 1.488, H17 1.080
N8: C7 1.488, O9 1.221, O10 1.217
O9: N8 1.221
O10: N8 1.217

Double bonds: C2=O3, N8=O9

SMILES: CC(=O)C[C@@H]1O[C@@H]1[N+](=O)[O-]


{"atoms": ["C", "C", "C", "C", "C", "C", "C", "C", "C", "C", "C", "N", "C", "C", "H", "H", "H", "H", "H", "H", "H", "H", "H", "H", "H", "H", "H", "H", "H", "H", "H"],
 "positions": [[1.22, -0.903, -4.518], [-0.27, -0.655, -4.325], [-0.662, -0.644, -2.872], [-1.865, 0.128, -2.415], [-0.489, 0.623, -2.064], [0.037, 0.562, -0.683], [-0.709, 0.421, 0.42], [-0.221, 0.319, 1.798], [-1.134, 0.391, 2.852], [-0.728, 0.321, 4.178], [0.621, 0.17, 4.493], [1.035, 0.038, 5.822], [1.545, 0.082, 3.448], [1.129, 0.155, 2.129], [1.512, -1.86, -4.086], [1.488, -0.917, -5.574], [1.806, -0.126, -4.029], [-0.845, -1.421, -4.852], [-0.547, 0.303, -4.77], [-0.462, -1.558, -2.326], [-2.47, -0.296, -1.628], [-2.416, 0.681, -3.162], [-0.135, 1.467, -2.647], [1.116, 0.633, -0.592], [-1.788, 0.394, 0.311], [-2.187, 0.511, 2.629], [-1.46, 0.378, 4.973], [1.992, 0.307, 5.981], [0.421, 0.477, 6.487], [2.594, -0.054, 3.676], [1.87, 0.072, 1.346]]}

Bonds of each atom but hydrogen, with their lengths:
C1: C2 1.523, H15 1.090, H16 1.090, H17 1.089
C2: C1 1.523, C3 1.505, H18 1.093, H19 1.092
C3: C2 1.505, C4 1.501, C5 1.513, H20 1.083
C4: C3 1.501, C5 1.504, H21 1.079, H22 1.080
C5: C3 1.513, C4 1.504, C6 1.479, H23 1.085
C6: C5 1.479, C7 1.339, H24 1.085
C7: C6 1.339, C8 1.465, H25 1.085
C8: C7 1.465, C9 1.396, C14 1.400
C9: C8 1.396, C10 1.389, H26 1.083
C10: C9 1.389, C11 1.393, H27 1.082
C11: C10 1.393, N12 1.398, C13 1.398
N12: C11 1.398, H28 1.007, H29 1.006
C13: C11 1.398, C14 1.385, H30 1.082
C14: C8 1.400, C13 1.385, H31 1.081

Double bond: C6=C7
Aromatic bonds: C8:C9, C8:C14, C9:C10, C10:C11, C11:C13, C13:C14

C6=C7 E: C5 and C8 on opposite sides

SMILES: CC[C@@H]1C[C@H]1/C=C/c1ccc(N)cc1


{"atoms": ["C", "C", "O", "C", "C", "C", "C", "C", "C", "C", "O", "O", "H", "H", "H", "H", "H", "H", "H", "H", "H", "H"],
 "positions": [[-2.99, 2.838, 1.536], [-3.163, 1.433, 2.056], [-4.062, 1.15, 2.826], [-2.223, 0.382, 1.619], [-1.198, 0.579, 0.769], [-0.297, -0.472, 0.359], [0.73, -0.275, -0.492], [1.624, -1.334, -0.893], [2.654, -1.16, -1.735], [3.518, -2.299, -2.092], [3.394, -3.431, -1.697], [4.497, -1.927, -2.943], [-2.01, 3.229, 1.811], [-3.061, 2.854, 0.448], [-3.766, 3.465, 1.961], [-2.414, -0.599, 2.037], [-1.019, 1.565, 0.357], [-0.47, -1.463, 0.764], [0.906, 0.714, -0.899], [1.454, -2.327, -0.492], [2.884, -0.199, -2.174], [5.011, -2.724, -3.125]]}

Bonds of each atom but hydrogen, with their lengths:
C1: C2 1.508, H13 1.090, H14 1.090, H15 1.084
C2: C1 1.508, O3 1.217, C4 1.476
O3: C2 1.217
C4: C2 1.476, C5 1.346, H16 1.083
C5: C4 1.346, C6 1.444, H17 1.084
C6: C5 1.444, C7 1.348, H18 1.084
C7: C6 1.348, C8 1.443, H19 1.084
C8: C7 1.443, C9 1.342, H20 1.084
C9: C8 1.342, C10 1.474, H21 1.081
C10: C9 1.474, O11 1.205, O12 1.349
O11: C10 1.205
O12: C10 1.349, H22 0.966

Double bonds: C2=O3, C4=C5, C6=C7, C8=C9, C10=O11

C4=C5 E: C2 and C6 on opposite sides
C6=C7 E: C5 and C8 on opposite sides
C8=C9 E: C7 and C10 on opposite sides

SMILES: CC(=O)/C=C/C=C/C=C/C(=O)O